Electron affinities of radicals (calculated, isolated molecules, 298.15 K, from a machine-learned potential, ±2 kJ/mol)

| radical | anion | electron affinity (kJ/mol) |
| --- | --- | --- |
| [N-]=[N+]=Cc1ccc([S])o1 | [N-]=[N+]=Cc1ccc([S-])o1 | 203.6 |